Distorted molecules, calculated positions (Å) and forces (meV/Å, ±9). Atoms in the order of the SMILES, hydrogens last

COc1ccc(CC=C=O)cc1:

Energy above the relaxed shape: 2544 meV

22
positions, forces
C 1.529 -3.782 0.142 521 3776 5750
O 2.026 -2.478 -0.151 -898 1895 -528
C 1.124 -1.392 0.001 -411 -2417 840
C 1.509 -0.109 -0.304 7640 -4407 -3007
C 0.719 0.907 -0.293 -940 6418 180
C -0.494 0.912 0.296 -3378 -3624 665
C -1.395 2.101 0.430 -2747 -1617 -848
C -1.627 2.918 -0.832 -2264 -7063 -829
C -1.273 4.084 -0.928 4171 12571 -924
O -0.868 5.286 -0.996 -2247 -6382 358
C -0.994 -0.427 0.652 1337 1323 -559
C -0.178 -1.575 0.501 119 1133 83
H 0.694 -4.007 -0.376 -2656 -930 -1756
H 1.307 -3.731 1.348 153 -678 -2807
H 2.336 -4.387 0.025 1974 -1939 -623
H 2.651 -0.052 -0.819 -3221 46 1563
H 1.085 1.916 -0.580 -7 -839 -111
H -2.440 1.755 0.801 1724 397 -570
H -1.050 2.732 1.168 867 1478 1654
H -2.097 2.429 -1.749 673 706 1424
H -2.000 -0.552 1.012 -176 83 199
H -0.507 -2.545 0.839 -236 66 -156

CO[C@](C)(O)Cc1ccc([N+](=O)[O-])cc1:

Energy above the relaxed shape: 1592 meV

28
positions, forces
C 0.325 -3.180 0.593 1846 -1288 2086
O 0.157 -1.832 0.922 -2550 1177 -1546
C -1.184 -1.340 0.440 565 403 3432
C -2.293 -2.096 1.082 1176 -3579 992
O -1.383 -1.472 -0.883 2122 980 -2084
C -1.295 0.136 0.974 2138 -100 -1819
C -0.263 1.033 0.242 235 -2030 1938
C 1.089 1.051 0.690 -1888 -1693 2332
C 2.017 1.810 0.110 2757 367 -717
C 1.692 2.464 -1.029 -2816 2536 -4121
N 2.600 3.335 -1.843 4389 -1406 3352
O 3.844 3.273 -1.327 -3788 813 -2349
O 2.244 3.959 -2.812 209 -288 494
C 0.390 2.447 -1.582 -103 -1582 2188
C -0.585 1.658 -0.914 1644 1628 -905
H 0.084 -3.495 -0.406 -493 243 -468
H -0.159 -3.859 1.367 376 699 -1044
H 1.427 -3.292 0.712 -719 -410 -137
H -3.205 -1.718 0.824 -2337 1365 -686
H -2.366 -3.182 0.743 468 1289 175
H -2.233 -2.163 2.168 223 338 -28
H -0.613 -0.985 -1.291 -1277 -671 139
H -2.274 0.470 0.719 -756 276 8
H -1.119 0.168 2.033 -43 -134 424
H 1.386 0.438 1.574 -509 583 -819
H 3.068 1.830 0.363 -118 -55 476
H 0.003 2.988 -2.398 529 691 -996
H -1.552 1.658 -1.316 -1280 -152 -317